Enthalpies of isomers, computed (gas phase, 298.15 K, ±0.9 kJ/mol)

C12H14ClF3N4O3S

isomer                                                        ΔH relative to the lowest isomer listed (kJ/mol)
CO[C@@H]1[C@H](Cl)N[C@@H](NC(C)=O)c2cncnc2S[C@@H]1OC(F)(F)F   5
CO[C@@H]1[C@@H](Cl)N[C@H](NC(C)=O)c2cncnc2S[C@@H]1OC(F)(F)F   5
CO[C@@H]1[C@H](Cl)N[C@@H](NC(C)=O)c2cncnc2S[C@H]1OC(F)(F)F    0
CO[C@@H]1[C@@H](Cl)N[C@@H](NC(C)=O)c2cncnc2S[C@@H]1OC(F)(F)F  6

C4H7NO2S

isomer            ΔH relative to the lowest isomer listed (kJ/mol)
CC(=O)C/C(S)=N\O  13
CC(=O)C/C(S)=N/O  0

C10H17NO

isomer                          ΔH relative to the lowest isomer listed (kJ/mol)
C=CC[C@@H]1CC[C@@H](NC(C)=O)C1  3
C=CC[C@@H]1CC[C@H](NC(C)=O)C1   0

C8H13NO3

isomer                   ΔH relative to the lowest isomer listed (kJ/mol)
CC(=O)/C=C/C(=O)OCN(C)C  0
CC(=O)/C=C\C(=O)OCN(C)C  13